# Proton affinities (computed, isolated molecules, 298.15 K, machine-learned potential, ±2 kJ/mol)

## OC1C2CCCC12

ion formed: atom, proton affinity (kJ/mol)
[OH2+]C1C2CCCC12: O, 784.6

## CS(=O)(=O)C(N)C(=O)NCN

CS(=O)(=O)C(N)C(=O)NC[NH3+]: N, 929.9
CS(=O)(=O)C(N)C(=[OH+])NCN: O, 904.1
CS(=O)(=O)C([NH3+])C(=O)NCN: N, 892.6

## CSc1nc(NC(C)=O)[nH]c1C(F)F

CSc1[nH+]c(NC(C)=O)[nH]c1C(F)F: N, 930.6
C[SH+]c1nc(NC(C)=O)[nH]c1C(F)F: S, 848.3
CSc1nc(NC(C)=[OH+])[nH]c1C(F)F: O, 833.9

## [O-][O+]=Cc1cccs1

[O-][OH+2]=Cc1cccs1: O, 691.0